Electron affinities of radicals, calculated (isolated molecules, 298.15 K, machine-learned potential, ±2 kJ/mol)

radical: anion; electron affinity (kJ/mol)
C#CC(C=C)[N]C=COC: C#CC(C=C)[N-]C=COC; 119
C#CC(C=C)NC=C[CH]C(C)=O: C#CC(C=C)NC=C[CH-]C(C)=O; 151
C#CC(C=C)[N]C=C: C#CC(C=C)[N-]C=C; 156
C#CC(C=C)[N]C=CCC(C)=O: C#CC(C=C)[N-]C=CCC(C)=O; 177
C#CC=CN[C](C=C)C(=O)O: C#CC=CN[C-](C=C)C(=O)O; 180
C#CC(C=C)NC=CCC([CH2])=O: C#CC(C=C)NC=CCC([CH2-])=O; 210
C#CC=C[N]C(C=C)C(=O)O: C#CC=C[N-]C(C=C)C(=O)O; 254
[C]#CC=CNC(C=C)C(=O)O: [C-]#CC=CNC(C=C)C(=O)O; 289
[C]#CC(C=C)NC=COC: [C-]#CC(C=C)NC=COC; 297
[C]#CC(C=C)NC=C: [C-]#CC(C=C)NC=C; 314
[C]#CC(C=C)NC=CCC(C)=O: [C-]#CC(C=C)NC=CCC(C)=O; 327